# Calculated geometry (gas phase, Å, at the energy minimum)

23
C10H10N2O
H -0.8224 -4.1928 4.4463
C 0.8083 0.0729 0.9086
O 1.8292 0.6521 1.2448
N 0.7784 2.2095 -3.4738
C -1.2777 1.2397 -2.6304
H 0.2119 2.7771 -4.0812
C 0.0342 0.4536 -0.3129
C 1.0500 -1.4283 2.7934
C 0.0729 1.5588 -2.4633
H -1.8715 -0.3622 0.2969
H -0.3911 -1.5598 1.2427
C 0.7188 1.1615 -1.2939
C -1.3156 0.1445 -0.4790
H 1.1974 -0.5951 3.4790
C 0.3207 -2.5078 3.4525
C -0.2896 -3.4047 3.9751
H 1.7612 1.3977 -1.1264
H 2.0433 -1.7725 2.4987
N 0.3083 -0.9586 1.6378
C -1.9617 0.5454 -1.6430
H -1.7894 1.5409 -3.5352
H 1.5947 2.7052 -3.1574
H -3.0105 0.3229 -1.7792

Structure: C#CCNC(=O)c1cccc(N)c1

24
C11H8F3NO
C 1.1797 2.1013 2.2474
C 0.1973 2.0395 1.2691
C 1.8896 -0.1385 1.6919
H -3.3477 -1.0836 -1.5690
H 1.2936 2.9966 2.8413
H 4.1629 -3.0131 2.1931
H -1.1925 -1.1612 -0.3994
H -2.8476 0.5059 -2.1888
N -1.5032 -0.3470 -0.8956
H -0.4575 2.8761 1.0746
C 3.5098 -2.1884 2.0507
F -2.8934 -1.3222 -4.0657
F -1.4542 -2.3760 -2.8493
C -1.0304 0.8820 -0.5329
O -1.4625 1.9137 -1.0114
C 0.8927 -0.2009 0.7137
H 2.7936 1.0629 3.2192
C -1.9412 -1.1600 -3.1442
C 2.0236 1.0191 2.4629
F -0.9511 -0.4601 -3.6924
C 0.0435 0.8819 0.5076
H 0.8289 -1.0909 0.1027
C -2.5038 -0.4880 -1.9134
C 2.7699 -1.2490 1.8880

Structure: C#Cc1cccc(C(=O)NCC(F)(F)F)c1

25
C11H10N2O2
N -2.2670 0.1958 -3.2512
C 2.0405 1.5704 2.2607
O -2.1129 0.7998 -0.4223
H 1.1805 3.4983 1.9031
H -0.6439 2.6094 0.4590
H 4.3732 -2.1547 3.5289
H -1.8081 -2.7208 -1.7736
H -0.0282 -1.5033 -0.8524
C 2.8917 -0.7088 2.6016
H 0.8614 -1.3566 1.0391
C -1.1027 0.1235 -0.2582
C 0.0954 1.9516 0.8917
H -2.4558 0.7352 -2.4200
C 3.6801 -1.4780 3.0942
H -2.1979 0.6340 -4.1511
H -2.9276 -1.4351 -1.2661
C 0.9330 -0.2886 1.1918
H 2.8315 1.9431 2.8951
C 1.1116 2.4390 1.7021
O -1.6043 -1.8100 -4.0850
C -1.9203 -1.1058 -3.1445
C 0.0105 0.5858 0.6251
C 1.9537 0.1974 2.0136
N -0.9351 -1.0740 -0.8648
C -1.9592 -1.6477 -1.7168

Structure: C#Cc1cccc(C(=O)NCC(N)=O)c1

28
C13H13NO
O 1.6128 -0.3788 -1.2908
H 0.4607 0.8719 -3.2874
C 0.1761 -0.4580 2.0214
C -0.3531 -0.5129 4.4142
H 1.7383 1.1329 4.5748
C -1.3298 0.0827 -4.3442
C -1.0365 -0.9042 5.3289
C 2.0420 0.8309 1.2104
C -0.5958 1.0341 -3.4386
H -1.2622 -0.6625 -0.0754
C -0.9352 -1.1585 -2.1131
C 0.4538 -0.0466 3.3284
H -1.6344 -1.2482 6.1358
N -0.5417 -0.8338 -0.7527
C 0.9619 -0.0147 0.9619
H -0.9132 2.0654 -3.4317
H -2.4710 0.3698 -2.4761
C -1.5242 0.0083 -2.8567
H -2.1386 0.4706 -4.9435
H -0.6386 -1.1510 1.8628
C 0.7180 -0.4188 -0.4612
H 2.6521 1.1438 0.3758
C 1.5279 0.8157 3.5638
H 3.1505 1.9091 2.6944
C 2.3169 1.2480 2.5056
H -0.0372 -1.5024 -2.6230
H -1.6432 -1.9870 -2.0748
H -0.7563 -0.7058 -4.8090

Structure: C#Cc1cccc(C(=O)NCC2CC2)c1

29
C12H14N2O
C 1.5951 0.7558 -2.5254
C 0.9973 -0.8362 -0.8031
N 0.1541 -0.2152 1.3829
H -2.5575 -1.8916 1.9994
C 1.5006 3.2093 -3.4891
H 2.7507 -0.0226 -4.1541
H -3.7706 -0.5973 2.0014
H -1.4674 1.9437 3.1846
H -1.8457 1.6812 1.4655
H 0.5749 0.6744 1.1899
H 1.6361 -2.8464 -1.1126
C 0.3253 -1.2182 0.4813
C 2.2840 -1.5500 -2.7121
C 1.5446 2.0858 -3.0503
O -0.0331 -2.3651 0.6904
H -3.1299 1.6309 2.6800
H 0.0328 0.1430 3.4185
C 2.2621 -0.2569 -3.2195
C -0.5093 -0.4279 2.6662
C 1.6472 -1.8437 -1.5142
C -2.0887 1.3739 2.4937
C -2.7235 -0.8325 1.8174
C 0.9663 0.4578 -1.3129
H -0.4276 -1.4890 2.8859
H 2.7948 -2.3305 -3.2573
H -2.5050 -0.6303 0.7597
H 0.4290 1.2475 -0.8052
N -1.8972 -0.0456 2.7184
H 1.4606 4.1957 -3.8793

Structure: C#Cc1cccc(C(=O)NCN(C)C)c1

27
C12H11NO3
H 0.7219 0.3492 -1.0615
C 0.2575 -2.8468 1.1051
O 0.8246 1.8595 1.6957
C 0.5594 -4.0247 0.3511
N 1.0088 1.0692 -0.4217
C 1.2477 2.3539 -0.9819
H -0.4873 0.3507 3.1530
O -0.2105 1.4589 -2.9534
C -0.6896 -1.7965 3.0623
C 0.6407 -1.5902 0.6274
C 0.8134 -5.0183 -0.2852
H -2.2798 2.7989 -3.6608
H -0.7126 -3.9154 2.6894
H -1.6539 4.2602 -2.8448
C -0.4160 -2.9422 2.3260
H 1.6908 2.9915 -0.2278
C -1.8623 3.1982 -2.7439
C 0.7443 0.9301 0.9150
H 1.8782 2.2582 -1.8603
H -2.5755 3.0775 -1.9303
H -1.2060 -1.8774 4.0077
C 0.3597 -0.4441 1.3653
H 1.1828 -1.5391 -0.3065
H 1.0364 -5.8940 -0.8423
C -0.6083 2.4565 -2.4011
O 0.0334 3.0277 -1.3667
C -0.2978 -0.5516 2.5902

Structure: C#Cc1cccc(C(=O)NCOC(C)=O)c1